A relaxed molecule: calculated positions (Å); atoms in the order of the SMILES, hydrogens last

13
C5H4N2O2
N 1.468 1.781 2.219
C 0.696 1.225 1.564
C -0.253 0.477 0.747
C 0.117 -1.000 0.549
C -0.018 -1.240 -0.943
O 0.072 -2.287 -1.525
N -0.256 -0.011 -1.541
C -0.351 1.058 -0.675
O -0.514 2.206 -0.974
H -1.244 0.584 1.191
H 1.147 -1.205 0.834
H -0.527 -1.685 1.092
H -0.338 0.098 -2.540

SMILES: N#C[C@@H]1CC(=O)NC1=O